# Electron affinities of radicals (computed, isolated molecules, 298.15 K, ±1.9 kJ/mol)

radical: anion, electron affinity (kJ/mol)
- [C]#CC1CC1C=CO: [C-]#CC1CC1C=CO, 321.1
- C#CC1CC1C=C[O]: C#CC1CC1C=C[O-], 177.8